## Enthalpies of isomers of C11H12 (calculated, isolated molecules, 298.15 K, ±0.5 kcal/mol)

isomer,enthalpy above the lowest of these (kcal/mol)
C=CCc1cccc(C=C)c1,0.0
CC#Cc1cccc(CC)c1,6.1
C#Cc1cccc(C(C)C)c1,9.4
C#CCCc1cccc(C)c1,11.4
C#CCc1ccc(CC)cc1,12.8
C#CCc1cccc(CC)c1,12.9